## Bond dissociation enthalpy by substituent, computed (gas phase, 298.15 K, from a machine-learned potential, ±0.5 kcal/mol)

substituent: molecule; product; bond dissociation enthalpy (kcal/mol)
- acetamido: CC(=O)NC(O)C(=O)OCCl; CC(=O)NC(O)C([O])=O + [CH2]Cl; 86.1
- isopropyl: CC(C)C(O)C(=O)OCCl; CC(C)C(O)C([O])=O + [CH2]Cl; 86.9
- acetyl: CC(=O)C(O)C(=O)OCCl; CC(=O)C(O)C([O])=O + [CH2]Cl; 87.2
- methoxycarbonyl: COC(=O)C(O)C(=O)OCCl; COC(=O)C(O)C([O])=O + [CH2]Cl; 87.3
- vinyl: C=CC(O)C(=O)OCCl; C=CC(O)C([O])=O + [CH2]Cl; 87.8
- benzyl: O=C(OCCl)C(O)Cc1ccccc1; [O]C(=O)C(O)Cc1ccccc1 + [CH2]Cl; 87.9
- carboxy: O=C(O)C(O)C(=O)OCCl; [O]C(=O)C(O)C(=O)O + [CH2]Cl; 87.9
- methyl: CC(O)C(=O)OCCl; CC(O)C([O])=O + [CH2]Cl; 88.1
- ethyl: CCC(O)C(=O)OCCl; CCC(O)C([O])=O + [CH2]Cl; 88.4
- hydroxymethyl: O=C(OCCl)C(O)CO; [O]C(=O)C(O)CO + [CH2]Cl; 89.2
- trifluoromethyl: O=C(OCCl)C(O)C(F)(F)F; [O]C(=O)C(O)C(F)(F)F + [CH2]Cl; 89.3
- nitro: O=C(OCCl)C(O)[N+](=O)[O-]; [O]C(=O)C(O)[N+](=O)[O-] + [CH2]Cl; 89.7

- benzyl: BrCOc1cccc(Cc2ccccc2)c1; Br[CH]Oc1cccc(Cc2ccccc2)c1 + [H]; 97.1
- tert-butyl: CC(C)(C)c1cccc(OCBr)c1; CC(C)(C)c1cccc(O[CH]Br)c1 + [H]; 97.1
- cyclopropyl: BrCOc1cccc(C2CC2)c1; Br[CH]Oc1cccc(C2CC2)c1 + [H]; 97.1
- amino: Nc1cccc(OCBr)c1; Nc1cccc(O[CH]Br)c1 + [H]; 97.1
- isopropyl: CC(C)c1cccc(OCBr)c1; CC(C)c1cccc(O[CH]Br)c1 + [H]; 97.1
- H: BrCOc1ccccc1; Br[CH]Oc1ccccc1 + [H]; 97.2
- fluoro: Fc1cccc(OCBr)c1; Fc1cccc(O[CH]Br)c1 + [H]; 97.3
- hydroxy: Oc1cccc(OCBr)c1; Oc1cccc(O[CH]Br)c1 + [H]; 97.3
- methoxycarbonyl: COC(=O)c1cccc(OCBr)c1; COC(=O)c1cccc(O[CH]Br)c1 + [H]; 97.4
- cyano: N#Cc1cccc(OCBr)c1; N#Cc1cccc(O[CH]Br)c1 + [H]; 97.5
- nitro: O=[N+]([O-])c1cccc(OCBr)c1; O=[N+]([O-])c1cccc(O[CH]Br)c1 + [H]; 97.7
- dimethylamino: CN(C)c1cccc(OCBr)c1; CN(C)c1cccc(O[CH]Br)c1 + [H]; 98.6

- 4-nitrophenyl: O=[N+]([O-])c1ccc(-c2cc(Br)on2)cc1; O=[N+]([O-])c1ccc(-c2[c]c(Br)on2)cc1 + [H]; 121.9
- amino: Nc1cc(Br)on1; Nc1[c]c(Br)on1 + [H]; 122.1
- aminomethyl: NCc1cc(Br)on1; NCc1[c]c(Br)on1 + [H]; 122.4
- acetoxy: CC(=O)Oc1cc(Br)on1; CC(=O)Oc1[c]c(Br)on1 + [H]; 122.5
- H: Brc1ccno1; Brc1[c]cno1 + [H]; 122.5
- hydroxy: Oc1cc(Br)on1; Oc1[c]c(Br)on1 + [H]; 123.4
- chloro: Clc1cc(Br)on1; Clc1[c]c(Br)on1 + [H]; 123.6
- fluoro: Fc1cc(Br)on1; Fc1[c]c(Br)on1 + [H]; 123.8
- cyano: N#Cc1cc(Br)on1; N#Cc1[c]c(Br)on1 + [H]; 123.9
- carboxy: O=C(O)c1cc(Br)on1; O=C(O)c1[c]c(Br)on1 + [H]; 123.9
- methylsulfonyl: CS(=O)(=O)c1cc(Br)on1; CS(=O)(=O)c1[c]c(Br)on1 + [H]; 124.4
- nitro: O=[N+]([O-])c1cc(Br)on1; O=[N+]([O-])c1[c]c(Br)on1 + [H]; 124.7